Isomers (computed, isolated molecules, 298.15 K):

**C10H11FN4O2 (±3 kJ/mol)**

isomer	ΔH relative to the lowest isomer listed (kJ/mol)
C=CN[C@H](F)Nc1ncc(OC)c(O)c1C#N	117
N#Cc1cnc(OC(=O)[C@H]2CCC[C@@H](F)N2)[nH]1	0

**C9H15NO3 (±1 kJ/mol)**

isomer	ΔH relative to the lowest isomer listed (kJ/mol)
C1C[C@@H]2C[C@@H]3OCOC[C@H]3N[C@H]2O1	18
C1OC[C@H]2N[C@H]3OCC[C@@H]3C[C@H]2O1	14
C1C[C@H]2C[C@@H]3OCOC[C@H]3N[C@H]2O1	0
C1C[C@H]2C[C@@H]3OCOC[C@@H]3N[C@H]2O1	0

**C6H12N2O2 (±0.8 kJ/mol)**

isomer	ΔH relative to the lowest isomer listed (kJ/mol)
C/N=C(/CNC(C)=O)OC	3
C/N=C(\CNC(C)=O)OC	0

**C8H18NP (±1.9 kJ/mol)**

isomer	ΔH relative to the lowest isomer listed (kJ/mol)
CP(C)[N@]1C[C@H]1C(C)(C)C	56
CP(C)C(=N)CC(C)(C)C	15
CP(C)CC(=N)C(C)(C)C	4
CP(C)[C@H]1CC[C@@H](CN)C1	0

**C12H18N6O4 (±1.3 kJ/mol)**

isomer	ΔH relative to the lowest isomer listed (kJ/mol)
O=C(Nc1nnon1)[C@H]1N[C@H]2CCCC[C@H]2CC[C@@H]1[N+](=O)[O-]	13
O=C(Nc1nnon1)[C@H]1N[C@H]2CCCC[C@H]2CC[C@H]1[N+](=O)[O-]	4
O=C(Nc1nnon1)[C@H]1N[C@H]2CCCC[C@@H]2CC[C@@H]1[N+](=O)[O-]	3
O=C(Nc1nnon1)[C@H]1N[C@H]2CCCC[C@@H]2CC[C@H]1[N+](=O)[O-]	0

**C11H16N8O (±1.3 kJ/mol)**

isomer	ΔH relative to the lowest isomer listed (kJ/mol)
c1noc(/N=C(/NCC2CCCCC2)c2nn[nH]n2)n1	9
c1noc(/N=C(\NCC2CCCCC2)c2nn[nH]n2)n1	0

**C8H18O3 (±2 kJ/mol)**

isomer	ΔH relative to the lowest isomer listed (kJ/mol)
COC[C@H](O)[C@H](O)CC(C)C	46
COC(O)(CC(C)(C)C)OC	30
CC(C)(C)C[C@H](O)[C@H](O)CO	0

**C15H18O (±1.1 kJ/mol)**

isomer	ΔH relative to the lowest isomer listed (kJ/mol)
CC(C)/C=C/C=C\C=C\Oc1ccccc1	7
CC(C)/C=C/C=C\C=C/Oc1ccccc1	6
CC(C)/C=C/C=C/C=C/Oc1ccccc1	2
CC(C)/C=C/C=C/C=C\Oc1ccccc1	0